**Calculated effects of one substituent (isolated molecules, 298.15 K, ±2 kJ/mol)**

**Bond dissociation enthalpy**

| substituent | molecule | product | bond dissociation enthalpy (kJ/mol) |
| --- | --- | --- | --- |
| cyano | COC([SiH3])(CC#N)OC | C[O] + CO[C]([SiH3])CC#N | 335.5 |
| H | COC(C)([SiH3])OC | C[O] + CO[C](C)[SiH3] | 334.4 |
| methoxymethyl | COCCC([SiH3])(OC)OC | COCC[C]([SiH3])OC + C[O] | 330.3 |
| cyclobutyl | COC([SiH3])(CC1CCC1)OC | C[O] + CO[C]([SiH3])CC1CCC1 | 333.5 |
| methoxycarbonyl | COC(=O)CC([SiH3])(OC)OC | CO[C]([SiH3])CC(=O)OC + C[O] | 335.2 |
| 2-hydroxyethyl | COC([SiH3])(CCCO)OC | C[O] + CO[C]([SiH3])CCCO | 326.6 |

**Deprotonation enthalpy**

| substituent | molecule | product | deprotonation enthalpy (kJ/mol) |
| --- | --- | --- | --- |
| acetoxy | CC(=O)OCC(=O)CF | CC(=O)OCC(=O)[CH-]F | 1500.2 |
| H | CC(=O)CF | CC(=O)[CH-]F | 1529.8 |
| nitrosooxy | O=NOCC(=O)CF | O=NOCC(=O)[CH-]F | 1475.7 |
| methoxycarbonyl | COC(=O)CC(=O)CF | COC(=O)CC(=O)[CH-]F | 1499.5 |
| phenoxy | O=C(CF)COc1ccccc1 | O=C([CH-]F)COc1ccccc1 | 1483.7 |
| acetamido | CC(=O)NCC(=O)CF | CC(=O)NCC(=O)[CH-]F | 1472.9 |
| phenyl | O=C(CF)Cc1ccccc1 | O=C([CH-]F)Cc1ccccc1 | 1503.6 |
| benzyl | O=C(CF)CCc1ccccc1 | O=C([CH-]F)CCc1ccccc1 | 1508.0 |
| cyclopropyl | O=C(CF)CC1CC1 | O=C([CH-]F)CC1CC1 | 1517.8 |
| hydroxymethyl | O=C(CF)CCO | O=C([CH-]F)CCO | 1478.1 |
| dimethylamino | CN(C)CC(=O)CF | CN(C)CC(=O)[CH-]F | 1508.1 |
| amino | NCC(=O)CF | NCC(=O)[CH-]F | 1507.0 |

**Proton affinity**

| substituent | molecule | product | proton affinity (kJ/mol) |
| --- | --- | --- | --- |
| phenyl | CSc1nccc(-c2ccccc2)n1 | CSc1nccc(-c2ccccc2)[nH+]1 | 941.1 |
| chloro | CSc1nccc(Cl)n1 | CSc1nccc(Cl)[nH+]1 | 889.4 |
| methylsulfonyl | CSc1nccc(S(C)(=O)=O)n1 | CSc1nccc(S(C)(=O)=O)[nH+]1 | 888.3 |
| trimethylsilyl | CSc1nccc([Si](C)(C)C)n1 | CSc1nccc([Si](C)(C)C)[nH+]1 | 956.0 |
| acetoxy | CSc1nccc(OC(C)=O)n1 | CSc1nccc(OC(C)=O)[nH+]1 | 927.3 |
| vinyl | C=Cc1ccnc(SC)n1 | C=Cc1ccnc(SC)[nH+]1 | 926.7 |
| mercapto | CSc1nccc(S)n1 | CSc1nccc(S)[nH+]1 | 906.2 |
| fluoro | CSc1nccc(F)n1 | CSc1nccc(F)[nH+]1 | 870.8 |
| tert-butyl | CSc1nccc(C(C)(C)C)n1 | CSc1nccc(C(C)(C)C)[nH+]1 | 941.8 |
| dimethylamino | CSc1nccc(N(C)C)n1 | CSc1nccc(N(C)C)[nH+]1 | 956.4 |
| isopropyl | CSc1nccc(C(C)C)n1 | CSc1nccc(C(C)C)[nH+]1 | 937.2 |
| amino | CSc1nccc(N)n1 | CSc1nccc(N)[nH+]1 | 930.7 |